Conformers of C[C@H]1C[C@@H](N(C)C)CO1, calculated (gas phase, atoms numbered as in the SMILES, hydrogens last, ±0.1 kcal/mol)

conformer: shape; relative energy (kcal/mol)
1: C3-C4-N5-C6 -60°; 0.00
2: C3-C4-N5-C6 -69°; 0.32
3: C3-C4-N5-C6 68°; 0.71